Conformers, calculated (gas phase, atoms numbered as in the SMILES, hydrogens last, ±0.1 kcal/mol)

**CC(C)[C@@H]1CCCC[C@@H]1c1ccccc1**

conformer: shape | energy above the lowest (kcal/mol)
1: C1-C2-C4-C5 -54°; C8-C9-C10-C11 -77°; C2 on C4 equatorial; C10 on C9 axial | 0.00
2: C1-C2-C4-C5 42°; C8-C9-C10-C11 -56°; C2 on C4 equatorial; C10 on C9 axial | 1.18
3: C1-C2-C4-C5 -175°; C8-C9-C10-C11 111°; C2 on C4 equatorial; C10 on C9 axial | 1.44
4: C1-C2-C4-C5 -51°; C8-C9-C10-C11 111° | 4.26
5: C1-C2-C4-C5 65°; C8-C9-C10-C11 -18° | 4.54

**CC(C)[C@@H]1CCCC[C@H]1c1ccccc1**

1: C1-C2-C4-C5 61°; C8-C9-C10-C11 66°; C2 on C4 equatorial; C10 on C9 equatorial | 0.00
2: C1-C2-C4-C5 77°; C8-C9-C10-C11 65°; C2 on C4 equatorial; C10 on C9 equatorial | 1.46
3: C1-C2-C4-C5 -149°; C8-C9-C10-C11 54°; C2 on C4 equatorial; C10 on C9 equatorial | 3.04
4: C1-C2-C4-C5 53°; C8-C9-C10-C11 -120° | 5.85

**C[C@@H]1CCCC[C@@H]1Br**

1: C1 on C2 equatorial; Br8 on C7 axial | 0.00
2: C1 on C2 axial; Br8 on C7 equatorial | 1.46

**C[C@@H]1CCCC[C@@H]1C#N**

1: C1 on C2 equatorial; C8 on C7 axial | 0.00
2: C1 on C2 axial; C8 on C7 equatorial | 1.76
3: differs in other angles | 6.22
4: differs in other angles | 7.08

**C[C@@H]1CCCC[C@H]1C(=O)O**

1: C6-C7-C8-O9 85°; C7-C8-O10-H24 176°; C1 on C2 equatorial; C8 on C7 equatorial | 0.00
2: C6-C7-C8-O9 -109°; C7-C8-O10-H24 -179°; C1 on C2 equatorial; C8 on C7 equatorial | 0.42
3: C6-C7-C8-O9 -5°; C7-C8-O10-H24 178°; C1 on C2 axial; C8 on C7 axial | 2.36
4: C6-C7-C8-O9 52°; C7-C8-O10-H24 0°; C1 on C2 equatorial; C8 on C7 equatorial | 4.93
5: C6-C7-C8-O9 97°; C7-C8-O10-H24 177° | 5.70

**C[C@@H]1CCCC[C@@H]1C(F)(F)F**

1: C6-C7-C8-F9 -174°; C1 on C2 axial; C8 on C7 equatorial | 0.00
2: C6-C7-C8-F9 165°; C1 on C2 equatorial; C8 on C7 axial | 1.46
3: C6-C7-C8-F9 47° | 5.88
4: C6-C7-C8-F9 63° | 6.82